Heats of reaction, calculated (isolated molecules, 298.15 K, ±3 kJ/mol):

reaction                                                                                   type                                                            reaction enthalpy (kJ/mol)  ΔG (kJ/mol)  log10 K
C#Cc1cnccc1C(C)(C)Cl + hydrogen chloride, Cl → C#Cc1cnccc1C(C)C + chlorine, ClCl           reverse of the chlorination of a saturated carbon               121                         115          -20.1
C#Cc1cncc([N+](=O)[O-])c1C(C)C + water, O → C#Cc1cnccc1C(C)C + nitric acid, O[N+](=O)[O-]  reverse of the nitration of the aromatic ring with nitric acid  98                          91           -16.0
C#Cc1cnccc1C + propane, CCC → C#Cc1cnccc1C(C)C + methane, C                                reverse of the exchange of groups with methane                  -13                         -4           0.7
C#Cc1cnccc1CC + ethane, CC → C#Cc1cnccc1C(C)C + methane, C                                 reverse of the exchange of groups with methane                  -13                         -9           1.5
CC(=O)OOC(=O)CCCCl → C=CCC(=O)OOC(C)=O + hydrogen chloride, Cl                             reverse of the addition of hydrogen chloride to the C=C bond    69                          22           -3.8
C=CCC(=O)O + acetic acid, CC(=O)O → C=CCC(=O)OOC(C)=O + hydrogen, [H][H]                   reverse of the reduction of the peroxide with hydrogen          333                         350          -61.3
CC(=O)OOC(=O)CC(C)O → C=CCC(=O)OOC(C)=O + water, O                                         reverse of the addition of water to the C=C bond                64                          15           -2.6
CC(=O)OOC(=O)CC1CC=CCC1 → C=CCC(=O)OOC(C)=O + 1,3-butadiene, C=CC=C                        reverse of the Diels-Alder reaction with 1,3-butadiene          173                         107          -18.8
CC(C)(C)CCC(O)CCl + hydrogen chloride, Cl → CC(O)CCC(C)(C)C + chlorine, ClCl               reverse of the chlorination of a saturated carbon               124                         121          -21.3
isobutane, CC(C)C + CCCC(C)O → CC(O)CCC(C)(C)C + methane, C                                reverse of the exchange of groups with methane                  -18                         -9           1.7
CC=CCC(C)(C)C + water, O → CC(O)CCC(C)(C)C                                                 reverse of the loss of water                                    -38                         10           -1.7
CC(=O)CCC(C)(C)C + hydrogen, [H][H] → CC(O)CCC(C)(C)C                                      reverse of the loss of hydrogen from the alcohol                -55                         -16          2.7